Conformers of NCc1cocc1F (calculated, isolated molecules, atoms numbered as in the SMILES, hydrogens last, machine-learned potential, ±0.1 kcal/mol)

conformer,shape,relative energy (kcal/mol)
1,H9-N1-C2-C3 -62°; N1-C2-C3-C4 -114°,0.00
2,H9-N1-C2-C3 69°; N1-C2-C3-C4 16°,0.28